## Conformers, computed (isolated molecules, atoms numbered as in the SMILES, hydrogens last, from a machine-learned potential, ±0.1 kcal/mol)

### OC[C@@H]1CC[C@H]2OCCC[C@@H]12

conformer: shape | relative energy (kcal/mol)
1: H12-O1-C2-C3 62°; O1-C2-C3-C4 176° | 0.00
2: H12-O1-C2-C3 60°; O1-C2-C3-C4 -66° | 0.00
3: H12-O1-C2-C3 -179°; O1-C2-C3-C4 60° | 0.05
4: H12-O1-C2-C3 -179°; O1-C2-C3-C4 -64° | 0.12
5: H12-O1-C2-C3 179°; O1-C2-C3-C4 -179° | 0.24

### OC[C@@H]1CC[C@H]2OCCC[C@H]12

1: H12-O1-C2-C3 -175°; O1-C2-C3-C4 58°; C5 on C6 equatorial; C3 on C11 equatorial | 0.00
2: H12-O1-C2-C3 178°; O1-C2-C3-C4 -170°; C5 on C6 equatorial; C3 on C11 equatorial | 0.64
3: H12-O1-C2-C3 -60°; O1-C2-C3-C4 -59°; C5 on C6 equatorial; C3 on C11 equatorial | 0.68
4: H12-O1-C2-C3 -174°; O1-C2-C3-C4 61° | 6.08
5: H12-O1-C2-C3 178°; O1-C2-C3-C4 -168° | 6.65